# Bond dissociation enthalpy by substituent (calculated, isolated molecules, 298.15 K, ±0.6 kcal/mol)

substituent	molecule	product	bond dissociation enthalpy (kcal/mol)
acetamido	CC(=O)Nc1cc2cccc(N(C)C)c2[nH]1	CC(=O)Nc1[c]c2cccc(N(C)C)c2[nH]1 + [H]	120.3
aminomethyl	CN(C)c1cccc2cc(CN)[nH]c12	CN(C)c1cccc2[c]c(CN)[nH]c12 + [H]	119.6
bromo	CN(C)c1cccc2cc(Br)[nH]c12	CN(C)c1cccc2[c]c(Br)[nH]c12 + [H]	120.9
fluoro	CN(C)c1cccc2cc(F)[nH]c12	CN(C)c1cccc2[c]c(F)[nH]c12 + [H]	121.5
amino	CN(C)c1cccc2cc(N)[nH]c12	CN(C)c1cccc2[c]c(N)[nH]c12 + [H]	120.0

substituent	molecule	product	bond dissociation enthalpy (kcal/mol)
nitro	[N-]=[N+]=Nc1cccc(C[N+](=O)[O-])c1	[N-]=[N+]=Nc1[c]c(C[N+](=O)[O-])ccc1 + [H]	114.5
H	Cc1cccc(N=[N+]=[N-])c1	Cc1[c]c(N=[N+]=[N-])ccc1 + [H]	113.6
isopropyl	CC(C)Cc1cccc(N=[N+]=[N-])c1	CC(C)Cc1[c]c(N=[N+]=[N-])ccc1 + [H]	113.5
formyl	[N-]=[N+]=Nc1cccc(CC=O)c1	[N-]=[N+]=Nc1[c]c(CC=O)ccc1 + [H]	115.0
cyano	N#CCc1cccc(N=[N+]=[N-])c1	N#CCc1[c]c(N=[N+]=[N-])ccc1 + [H]	115.1

substituent	molecule	product	bond dissociation enthalpy (kcal/mol)
mercapto	COCS(=O)(=O)NCS	COCS(=O)(=O)[N]CS + [H]	104.6
methoxycarbonyl	COCS(=O)(=O)NCC(=O)OC	COCS(=O)(=O)[N]CC(=O)OC + [H]	108.1
carboxy	COCS(=O)(=O)NCC(=O)O	COCS(=O)(=O)[N]CC(=O)O + [H]	105.1
chloro	COCS(=O)(=O)NCCl	COCS(=O)(=O)[N]CCl + [H]	104.3
cyano	COCS(=O)(=O)NCC#N	COCS(=O)(=O)[N]CC#N + [H]	103.5